Calculated positions (Å), displacements from the relaxed shape (Å), forces (kcal/mol/Å, ±0.2) and work on the way back, half of force times distance (kcal/mol), a distorted molecule. Atoms in the order of the SMILES, hydrogens last

C=C[C@@H](S/C=C\C(C)=O)c1cccs1

Positions:
C1 0.807 -2.413 2.116
C2 0.236 -2.007 1.203
C3 -0.335 -0.479 0.919
S4 0.542 0.256 -0.646
C5 2.081 0.108 -0.299
C6 3.108 0.436 -1.102
C7 3.203 0.913 -2.377
C8 1.784 1.696 -3.010
O9 4.177 1.460 -2.616
C10 -1.847 -0.267 0.933
C11 -2.430 0.726 1.700
C12 -4.025 0.768 1.420
C13 -4.220 -0.120 0.301
S14 -2.862 -0.923 -0.336
H15 0.955 -3.319 2.162
H16 1.236 -1.659 2.846
H17 -0.403 -2.504 0.313
H18 -0.015 0.080 1.997
H19 2.252 -0.549 0.593
H20 4.171 0.126 -0.687
H21 1.147 0.650 -3.343
H22 2.105 2.016 -3.900
H23 1.231 2.362 -2.429
H24 -2.230 1.354 2.425
H25 -4.732 1.211 1.740
H26 -5.232 -0.344 -0.212

Displacements:
C1 0.091 -0.113 -0.003
C2 0.273 -0.158 0.086
C3 0.049 -0.074 -0.025
S4 0.206 -0.015 -0.037
C5 0.052 0.087 -0.011
C6 0.012 0.036 -0.086
C7 0.057 -0.225 -0.084
C8 -0.085 0.134 -0.041
O9 -0.054 0.067 0.168
C10 0.010 -0.118 0.062
C11 0.154 0.025 0.044
C12 -0.059 0.054 0.096
C13 0.038 0.007 0.012
S14 0.000 0.010 -0.049
H15 0.006 0.031 -0.054
H16 0.131 -0.029 -0.029
H17 0.019 0.023 -0.053
H18 -0.032 -0.100 0.225
H19 0.042 -0.016 -0.032
H20 0.097 -0.012 -0.053
H21 -0.097 -0.044 -0.158
H22 -0.011 -0.062 -0.008
H23 -0.064 0.141 -0.111
H24 -0.089 0.059 -0.017
H25 -0.026 -0.105 -0.087
H26 -0.018 -0.029 -0.044

Forces:
C1 170.2 92.9 284.3
C2 -301.6 187.0 -387.0
C3 56.9 4.7 86.1
S4 -147.1 3.2 7.6
C5 82.9 -47.2 36.6
C6 62.0 -103.0 106.5
C7 -188.0 91.3 12.9
C8 0.0 -188.6 9.2
O9 169.0 56.1 -88.1
C10 34.3 29.1 -8.5
C11 -151.1 -84.2 -95.9
C12 289.3 -207.0 -178.9
C13 -52.8 34.7 26.4
S14 6.6 6.9 29.2
H15 45.4 -207.7 31.0
H16 -10.7 -30.9 -11.4
H17 49.5 -5.2 49.4
H18 -8.1 -18.7 -70.7
H19 8.4 26.8 -13.4
H20 -51.6 17.6 -17.5
H21 21.1 71.9 23.7
H22 27.5 41.5 -72.8
H23 -12.5 16.7 28.6
H24 56.1 59.1 79.4
H25 -198.0 141.6 109.7
H26 42.3 11.5 23.6

Work:
C1 -2.1
C2 72.6
C3 -0.1
S4 15.3
C5 0.1
C6 6.1
C7 16.2
C8 12.8
O9 10.1
C10 1.8
C11 14.8
C12 22.7
C13 0.7
S14 0.7
H15 3.9
H16 0.1
H17 0.9
H18 6.9
H19 -0.2
H20 2.1
H21 4.5
H22 1.1
H23 0.0
H24 1.4
H25 9.6
H26 1.1

Sum of the work: 203.2 kcal/mol. Energy above the relaxed shape: 207.1 kcal/mol